Tautomers (calculated, isolated molecules, 298.15 K, ±0.014 eV)

{"tautomer_a": "CO[SiH2]C(N)=O", "tautomer_b": "CO[SiH2]C(=N)O", "delta_h_a_to_b_ev": 0.445, "delta_g_a_to_b_ev": 0.465}
{"tautomer_a": "CO[SiH2]NC(C)=O", "tautomer_b": "C=C(O)N[SiH2]OC", "delta_h_a_to_b_ev": 1.018, "delta_g_a_to_b_ev": 1.036}
{"tautomer_a": "CO[SiH2]NC(C)=O", "tautomer_b": "CO[SiH2]N=C(C)O", "delta_h_a_to_b_ev": 0.532, "delta_g_a_to_b_ev": 0.545}